Geometry (calculated, isolated molecules, Å, at the energy minimum):

45
C13H27N3O2
C 3.5406 1.6377 -1.2737
C -2.6979 0.1343 -0.6297
N -0.3931 -2.1494 1.4006
H -2.1189 0.2363 -1.5498
N -1.3293 -2.2653 -0.8743
H -4.0509 1.7463 -1.1543
H -2.2501 -0.0687 1.4534
H 1.1003 0.7595 -3.0481
C -1.7571 -0.2959 0.5034
C -1.5150 -1.8284 0.5253
H -0.3051 0.0728 2.5725
H -0.7538 1.5336 0.0720
H 4.6027 1.5333 -1.0606
H -1.6113 -4.0610 -1.4049
C 0.1281 0.7942 1.8820
H 0.4602 -1.7975 0.9811
H 3.3064 2.7042 -1.3167
O 0.4138 -0.0356 -0.4719
C -0.4767 0.5547 0.4772
H 2.9827 -0.0807 -0.1295
H -3.4276 -0.6489 -0.8261
H 3.4949 1.6961 1.5646
H 1.9655 -0.3280 1.9401
H -0.2048 1.7849 2.2045
C 3.1232 0.9380 -2.5763
H -2.5918 -3.6107 1.0656
C 2.5028 1.5789 1.1234
O -0.9428 -3.6560 -0.8500
H -4.0779 1.3095 0.5525
H 1.8579 0.9810 3.0857
H -0.4920 -1.7983 -1.2109
H -0.2995 -3.1579 1.4267
C 2.6462 0.9548 -0.2497
H -2.9006 -2.2250 2.1178
C 1.6465 0.7116 2.0493
C -2.7425 -2.5327 1.0861
H 3.7752 0.0883 -2.7819
H 2.0775 2.5849 1.0381
C 1.3409 0.8815 -1.0174
H -2.7412 2.2506 -0.0968
H -3.6291 -2.3003 0.5001
C -3.4297 1.4335 -0.3158
N 1.7461 0.4595 -2.3349
H 3.1706 1.6070 -3.4351
H 0.8567 1.8729 -1.0135
SMILES: CC[C@H]([C@H]1CCC[C@@H]2CCN[C@H]2O1)[C@](C)(N)NO

10
C3H6S
H 1.8567 0.7911 0.0261
H -2.4689 -0.3046 -0.7983
C 0.1691 -0.3792 0.8868
H 1.3980 -0.6932 -0.9302
H 0.2810 0.0746 1.8598
C -0.3259 0.5021 -0.2240
S -1.3456 -0.1740 -1.5141
H -0.5092 1.5393 0.0118
H -0.1628 -1.4055 0.8851
C 1.1077 0.0494 -0.2030
SMILES: SC1CC1

20
C7H7NO3S2
N 1.5007 3.2598 -0.4368
O 0.9946 0.6678 -0.0971
H -0.5387 2.8954 -0.1771
C 0.0030 -1.4442 0.5690
C 0.3440 1.1879 -1.1275
O 2.4802 3.0830 -1.1417
C -1.8853 -2.7698 0.8306
H -0.0153 3.1621 -1.8719
H -2.3796 -2.4488 2.9502
H -0.8014 -2.5473 -1.0928
H 2.0749 -0.8759 0.5739
C -1.7541 -2.2654 2.0933
C 1.1813 -0.7668 -0.0337
S -0.2985 0.4156 -2.4023
S -0.4055 -1.2232 2.2256
H 1.3590 -1.1452 -1.0379
O 1.4770 3.8767 0.6143
H -2.6724 -3.4470 0.5392
C -0.8767 -2.2915 -0.0471
C 0.2130 2.6769 -0.9301
SMILES: O=[N+]([O-])CC(=S)OCc1cccs1

19
C5H9F2NOS
H 0.6620 -2.5572 -1.6000
F 0.0188 3.5955 -0.3954
H 0.6122 0.6431 1.6701
C -1.0066 1.4956 -0.6809
N -0.2770 -1.0799 1.0280
H 1.5896 -3.2258 -0.2663
H -1.0418 -1.7259 1.1051
H -0.8303 0.5167 -1.1229
H -0.1823 -3.2887 -0.2186
C 0.7201 -1.3377 0.1338
H -0.6762 0.0519 2.7294
C 0.6761 -2.6936 -0.5213
H 1.1016 1.9230 -0.2696
C -0.3737 0.1895 1.6935
H -1.8006 1.9892 -1.2396
C 0.2478 2.3237 -0.8100
O 1.5981 -0.5276 -0.1092
F 0.5778 2.3906 -2.1297
S -1.6157 1.3175 1.0034
SMILES: CC(=O)NCSCC(F)F

58
C20H35NO2
C 0.0940 -1.5834 -4.2696
O 0.3049 0.6209 -1.2750
C -1.3631 -1.2574 5.0146
H -0.9889 -1.5819 -4.4151
C -0.2342 1.4888 4.3788
C -1.9848 0.0158 5.5785
C 0.8092 -1.6056 -5.6164
H -2.3610 1.4114 3.9633
H 0.5508 -2.5196 -6.1517
H -1.3235 0.4271 -0.0342
H -1.6141 0.1333 6.6003
C 2.3426 -1.5004 -5.4298
H 0.4584 -0.7716 -6.2243
C 2.3912 1.0739 -3.8638
H 1.1750 1.3923 2.8115
H -1.7824 -1.3023 1.5508
C -0.2518 0.6618 0.0320
C 0.0974 1.2075 2.9065
H 2.3973 1.8043 -3.0483
H -0.2764 -1.1525 4.9996
H 2.6479 -2.2394 -3.5574
C 0.4337 -0.3253 0.9677
H -0.6022 2.7669 -0.1248
H -2.9213 -1.8949 3.6798
H -1.3715 -2.6619 3.4169
H 0.0676 2.5226 4.5622
H 3.3398 1.1031 -4.3939
H -0.3978 3.2242 2.3383
H 0.1062 -1.4170 -1.6045
C -0.0820 2.0783 0.5420
H -0.1620 1.6958 -3.4085
C -0.5851 2.2115 1.9751
N 2.7749 -1.3598 -4.0407
H -1.2428 -0.4129 -2.1627
H 1.5032 -0.0955 0.9579
C -1.6962 1.3172 4.8205
H 0.4110 0.8779 5.0156
H -0.6078 0.8419 -4.9070
H 0.5107 -0.8952 3.0144
C 0.1608 0.9519 -4.1430
C 2.0643 -0.3130 -3.3153
H -1.5664 -2.0686 5.7173
C -0.1482 -0.4551 -2.0668
C -0.1100 -0.2352 2.4006
H -2.2644 0.0778 2.4827
O 1.3512 1.3846 -4.7828
H 0.9824 2.3248 0.4978
H 0.3317 -2.4953 -3.7128
H -1.9634 2.1430 5.4817
C 0.5043 -0.3710 -3.4349
H 2.7164 -0.6389 -5.9814
H 0.3149 -1.3467 0.5997
C -1.8457 -1.7016 3.6386
H -3.0670 -0.1164 5.6610
H 2.8424 -2.3791 -5.8346
H -1.6694 2.0748 1.9933
C -1.5610 -0.7531 2.4700
H 2.3605 -0.3826 -2.2697
SMILES: C1CCC[C@H]2C[C@H](OC[C@]34CCCN[C@H]3COC4)CC[C@H]2CC1

58
C20H35NO2
H 0.3721 -1.2896 5.3343
C -0.5604 -1.6071 4.8560
N -0.1314 -0.7141 -3.3776
H 1.4129 1.8041 1.4304
H 2.7753 -0.8587 -2.4462
C -0.3242 -2.9747 4.2181
H 1.9663 3.0626 -2.1840
H 1.1665 -2.9258 1.0583
C -0.0588 0.0808 2.9244
H -1.7272 -1.0405 -4.6906
H -0.7634 2.8240 -2.0282
C -0.3126 1.8251 -1.9331
H -1.9975 -0.7236 3.4936
O 2.7906 1.1747 -2.2412
H 1.3927 -3.9241 3.3157
H 2.4840 2.5025 -3.7934
C 1.0370 0.1395 -3.3174
H 0.9518 -0.1599 3.2637
C -0.7053 -1.9280 1.3683
H 0.6028 1.9732 -5.2322
C 0.8005 -3.0183 3.1748
H -0.1525 -3.9792 1.5221
H -2.0780 0.5886 1.2161
H 0.5000 3.2841 1.6591
H -1.2543 -3.3421 3.7745
C -0.4650 1.7972 0.4263
H -1.2348 2.5606 0.2530
H 1.6009 -0.2247 -1.2587
H -0.2165 -0.5971 -5.4984
H -1.2864 -1.7325 5.6635
H -1.3876 -0.0158 -0.2764
C -0.8494 -0.3994 -4.6199
H -1.2867 0.3652 4.6479
C -1.0489 -0.4595 3.9706
H -0.0865 -3.6678 5.0273
C 0.3074 -3.0087 1.7299
H 0.3484 2.0275 3.7681
H 1.5852 0.1111 -4.2761
H -0.4583 3.0549 -4.3362
H 0.7636 -0.4409 1.0038
H -2.0556 1.2324 -3.9116
H -0.9946 -2.0913 0.3266
C -0.2217 -0.4839 1.4827
H 1.4867 -2.1870 3.3447
C 0.4106 2.1993 1.6090
C -0.1587 1.6188 2.8928
H -1.6205 -2.0630 1.9498
H 0.1439 -1.6879 -3.3905
C -1.2738 1.0688 -4.6543
C 2.0026 2.2069 -2.8565
C 0.6263 1.6035 -3.1202
C -0.0997 2.0254 -4.3961
O 0.3879 1.7483 -0.7107
C -1.1348 0.4435 0.6805
H -1.7155 1.2804 -5.6290
H -1.1145 1.0858 -1.9613
H -1.2092 1.9139 2.9840
C 2.0686 -0.0576 -2.2303
SMILES: C1CCC[C@H]2C[C@H](OC[C@]34CCCN[C@@H]3COC4)CC[C@H]2CC1